**Enthalpies of homolysis, calculated (isolated molecules, 298.15 K, from a machine-learned potential, ±2 kJ/mol)**

Clc1ccc2cc(Cl)oc2c1:

bond: radicals formed, enthalpy of homolysis (kJ/mol)
C-H: Clc1ccc2[c]c(Cl)oc2c1 + hydrogen atom ([H]), 508.6
C-H: Clc1[c]c2oc(Cl)cc2cc1 + hydrogen atom ([H]), 490.1
C-H: Clc1[c]cc2cc(Cl)oc2c1 + hydrogen atom ([H]), 481.0
C-H: Clc1c[c]c2cc(Cl)oc2c1 + hydrogen atom ([H]), 476.7
C-Cl: Clc1ccc2c[c]oc2c1 + chlorine atom ([Cl]), 423.7
C-Cl: chlorine atom ([Cl]) + Clc1cc2cc[c]cc2o1, 404.3

Clc1ccc2ccoc2c1:

C-H: Clc1ccc2[c]coc2c1 + hydrogen atom ([H]), 503.6
C-H: Clc1ccc2c[c]oc2c1 + hydrogen atom ([H]), 501.2
C-H: Clc1[c]c2occc2cc1 + hydrogen atom ([H]), 488.9
C-H: Clc1[c]cc2ccoc2c1 + hydrogen atom ([H]), 480.8
C-H: Clc1c[c]c2ccoc2c1 + hydrogen atom ([H]), 475.5
C-Cl: chlorine atom ([Cl]) + [c]1ccc2ccoc2c1, 404.9

FC(F)(F)c1cc2ccc(Br)cc2o1:

C-H: FC(F)(F)c1[c]c2ccc(Br)cc2o1 + hydrogen atom ([H]), 508.3
C-H: FC(F)(F)c1cc2ccc(Br)[c]c2o1 + hydrogen atom ([H]), 488.6
C-F: fluorine atom ([F]) + F[C](F)c1cc2ccc(Br)cc2o1, 488.2
C-H: FC(F)(F)c1cc2c[c]c(Br)cc2o1 + hydrogen atom ([H]), 480.0
C-C: F[C](F)F + Brc1ccc2c[c]oc2c1, 479.3
C-H: FC(F)(F)c1cc2[c]cc(Br)cc2o1 + hydrogen atom ([H]), 477.0
C-Br: FC(F)(F)c1cc2cc[c]cc2o1 + bromine atom ([Br]), 341.7

FC(F)(F)c1cc2ccccc2o1:

C-H: FC(F)(F)c1[c]c2ccccc2o1 + hydrogen atom ([H]), 507.3
C-F: fluorine atom ([F]) + F[C](F)c1cc2ccccc2o1, 489.6
C-H: FC(F)(F)c1cc2ccc[c]c2o1 + hydrogen atom ([H]), 483.2
C-C: F[C](F)F + [c]1cc2ccccc2o1, 480.1
C-H: FC(F)(F)c1cc2[c]cccc2o1 + hydrogen atom ([H]), 476.2
C-H: FC(F)(F)c1cc2c[c]ccc2o1 + hydrogen atom ([H]), 474.8
C-H: FC(F)(F)c1cc2cc[c]cc2o1 + hydrogen atom ([H]), 473.9

FC(F)(F)c1ccc2cc(C(F)(F)F)oc2c1:

C-H: FC(F)(F)c1ccc2[c]c(C(F)(F)F)oc2c1 + hydrogen atom ([H]), 508.9
C-F: fluorine atom ([F]) + F[C](F)c1ccc2cc(C(F)(F)F)oc2c1, 494.5
C-H: FC(F)(F)c1[c]c2oc(C(F)(F)F)cc2cc1 + hydrogen atom ([H]), 490.0
C-F: F[C](F)c1cc2ccc(C(F)(F)F)cc2o1 + fluorine atom ([F]), 487.5
C-H: FC(F)(F)c1[c]cc2cc(C(F)(F)F)oc2c1 + hydrogen atom ([H]), 480.2
C-H: FC(F)(F)c1c[c]c2cc(C(F)(F)F)oc2c1 + hydrogen atom ([H]), 478.7
C-C: FC(F)(F)c1ccc2c[c]oc2c1 + F[C](F)F, 477.6
C-C: F[C](F)F + FC(F)(F)c1cc2cc[c]cc2o1, 460.8

FC(F)(F)c1ccc2cc(Cl)oc2c1:

C-H: FC(F)(F)c1ccc2[c]c(Cl)oc2c1 + hydrogen atom ([H]), 509.3
C-F: fluorine atom ([F]) + F[C](F)c1ccc2cc(Cl)oc2c1, 496.8
C-H: FC(F)(F)c1[c]c2oc(Cl)cc2cc1 + hydrogen atom ([H]), 489.2
C-H: FC(F)(F)c1[c]cc2cc(Cl)oc2c1 + hydrogen atom ([H]), 479.9
C-H: FC(F)(F)c1c[c]c2cc(Cl)oc2c1 + hydrogen atom ([H]), 478.2
C-C: F[C](F)F + Clc1cc2cc[c]cc2o1, 463.2
C-Cl: FC(F)(F)c1ccc2c[c]oc2c1 + chlorine atom ([Cl]), 423.5

FC(F)(F)c1ccc2ccoc2c1:

C-H: FC(F)(F)c1ccc2[c]coc2c1 + hydrogen atom ([H]), 504.3
C-H: FC(F)(F)c1ccc2c[c]oc2c1 + hydrogen atom ([H]), 501.2
C-F: fluorine atom ([F]) + F[C](F)c1ccc2ccoc2c1, 497.7
C-H: FC(F)(F)c1[c]c2occc2cc1 + hydrogen atom ([H]), 487.9
C-H: FC(F)(F)c1[c]cc2ccoc2c1 + hydrogen atom ([H]), 479.7
C-H: FC(F)(F)c1c[c]c2ccoc2c1 + hydrogen atom ([H]), 477.0
C-C: F[C](F)F + [c]1ccc2ccoc2c1, 464.0

Fc1cc2ccc(-c3ccccc3)cc2o1:

C-F: fluorine atom ([F]) + [c]1cc2ccc(-c3ccccc3)cc2o1, 549.3
C-H: Fc1[c]c2ccc(-c3ccccc3)cc2o1 + hydrogen atom ([H]), 510.7
C-C: Fc1cc2cc[c]cc2o1 + phenyl radical ([c]1ccccc1), 495.6
C-H: Fc1cc2ccc(-c3ccccc3)[c]c2o1 + hydrogen atom ([H]), 482.3
C-H: Fc1cc2[c]cc(-c3ccccc3)cc2o1 + hydrogen atom ([H]), 475.4
C-H: Fc1cc2c[c]c(-c3ccccc3)cc2o1 + hydrogen atom ([H]), 472.8
C-H: Fc1cc2ccc(-c3cc[c]cc3)cc2o1 + hydrogen atom ([H]), 472.8
C-H: Fc1cc2ccc(-c3c[c]ccc3)cc2o1 + hydrogen atom ([H]), 471.1
C-H: Fc1cc2ccc(-c3[c]cccc3)cc2o1 + hydrogen atom ([H]), 470.4